**Electron affinities of radicals (computed, gas phase, 298.15 K, machine-learned potential, ±1.8 kJ/mol)**

radical,anion,electron affinity (kJ/mol)
CC(Br)CCC[NH],CC(Br)CCC[NH-],100